Electron affinities of radicals, calculated (gas phase, 298.15 K, from a machine-learned potential, ±0.02 eV):

radical	anion	electron affinity (eV)
[O]B(O)C1CSCS1	[O-]B(O)C1CSCS1	3.444